Proton affinities (computed, isolated molecules, 298.15 K, from a machine-learned potential, ±0.018 eV)

**C=C=CC(C)=O**

ion formed	atom	proton affinity (eV)
C=C=CC(C)=[OH+]	O	8.783

**C=C=CC(N)=O**

ion formed	atom	proton affinity (eV)
C=C=CC(N)=[OH+]	O	9.199